Reaction energies, computed (gas phase, 298.15 K, ±0.4 to 1 kcal/mol):

| reaction | ΔH (kcal/mol) | Gibbs energy of reaction (kcal/mol) |
| --- | --- | --- |
| COC(C)=NCc1ccc(C#N)cc1 + ClCl -> CC(=NCc1ccc(C#N)cc1)OCCl + Cl | -29.3 | -28.3 |
| COC(C)=NCc1ccc(C#N)cc1 + ClCl -> COC(C)=NCc1ccc(C#N)c(Cl)c1 + Cl | -27.7 | -27.0 |
| COC(C)=NCc1ccc(C#N)cc1 + C -> CC + COC=NCc1ccc(C#N)cc1 | 7.6 | 6.9 |
| COC(C)=NCc1ccc(C#N)cc1 + ClCl -> COC(CCl)=NCc1ccc(C#N)cc1 + Cl | -23.6 | -22.4 |
| O=CC=CC=CF + O -> OC(O)C=CC=CF | -2.8 | 8.4 |
| O=CC=CC=CF + BrBr -> O=CC(Br)C(Br)C=CF | -17.4 | -6.0 |
| O=CC=CC=CF + [H][H] -> O=CCCC=CF | -22.5 | -13.9 |
| O=CC=CC=CF + C=CC=C -> O=CC=CC1CC=CCC1F | -38.6 | -24.0 |
| O=Cc1cncc(OC2CC3(F)CCCC23)c1 + O -> OC(O)c1cncc(OC2CC3(F)CCCC23)c1 | -2.8 | 8.8 |
| O=Cc1cncc(OC2CC3(F)CCCC23)c1 + O[N+](=O)[O-] -> O=Cc1cnc([N+](=O)[O-])c(OC2CC3(F)CCCC23)c1 + O | -23.8 | -22.7 |
| O=Cc1cncc(OC2CC3(F)CCCC23)c1 + ClCl -> O=Cc1cc(OC2CC3(F)CCCC23)cnc1Cl + Cl | -28.5 | -27.8 |
| O=Cc1cncc(OC2CC3(F)CCCC23)c1 + CN -> CN=Cc1cncc(OC2CC3(F)CCCC23)c1 + O | -5.9 | -4.4 |
| CSCC(=N)O + [H][H] -> CSCC(N)O | -13.7 | -5.3 |
| CSCC(=N)O + OO -> CS(=O)CC(=N)O + O | -54.0 | -51.9 |
| CSCC(=N)O + ClCl -> CSC(Cl)C(=N)O + Cl | -25.7 | -25.1 |
| CSCC(=N)O + C -> CC(=N)O + CSC | 3.0 | 0.9 |
| Nc1ccc(CC(=O)Cc2ccccc2)cc1 + ClCl -> Nc1ccc(CC(=O)Cc2ccc(Cl)cc2)cc1 + Cl | -30.0 | -29.2 |
| Nc1ccc(CC(=O)Cc2ccccc2)cc1 + CN -> CN=C(Cc1ccccc1)Cc1ccc(N)cc1 + O | 0.2 | 1.1 |
| Nc1ccc(CC(=O)Cc2ccccc2)cc1 + O[N+](=O)[O-] -> Nc1ccc(CC(=O)Cc2ccccc2[N+](=O)[O-])cc1 + O | -28.6 | -27.0 |
| Nc1ccc(CC(=O)Cc2ccccc2)cc1 + NO -> Nc1ccc(CC(Cc2ccccc2)=NO)cc1 + O | -10.8 | -9.5 |
| NC(=O)CC(=O)C=CCCO + O -> NC(=O)CC(O)(O)C=CCCO | -4.8 | 8.1 |
| NC(=O)CC(=O)C=CCCO + CN -> CN=C(C=CCCO)CC(N)=O + O | 1.1 | 1.6 |
| NC(=O)CC(=O)C=CCCO -> NC(=O)CC(=O)C=CCC=O + [H][H] | 19.7 | 10.0 |
| NC(=O)CC(=O)C=CCCO + ClCl -> NC(=O)CC(=O)C=CC(Cl)CO + Cl | -27.9 | -27.9 |